Computed forces (±0.014 nN), one bond to hydrogen stretched or pressed. Atoms in the order of the SMILES, hydrogens last

molecule,bond,relaxed length (pm),length (pm),"force on H, away from its neighbour (nN)",energy above the relaxed shape (zJ)
CC(C)[C@H](O)/C=C/c1ccc(C#N)cc1,C3–H21,109.2,100.5,5.885,24
O=C(O)C[C@H](Br)CCOc1ccccc1,C7–H21,109.3,96.0,10.190,59
CN(C)C[C@H](N)c1ccncc1,C1–H13,108.8,100.1,5.985,24
C#C[C@@H]1CC[C@H](c2ccc(Cl)cc2)CC1,C12–H25,108.0,129.6,-6.771,89
COC(=O)[C@H]1C[C@@H]1c1ccc(F)cc1,C7–H21,108.2,119.0,-4.426,27
C#CC[C@H]1CC[C@@H]1c1ccco1,C6–H19,108.9,130.7,-6.338,85